Calculated bond strengths (gas phase, 298.15 K, ±2 kJ/mol)

N#Cc1cccc2ccc(O)cc12:

| bond | radicals formed | bond dissociation enthalpy (kJ/mol) |
| --- | --- | --- |
| C-C | [C]#N + Oc1ccc2ccc[c]c2c1 | 567 |
| C-O | N#Cc1cccc2cc[c]cc12 + hydroxyl radical ([OH]) | 472 |
| C-H | N#Cc1[c]ccc2ccc(O)cc12 + hydrogen atom ([H]) | 479 |
| C-H | N#Cc1c[c]cc2ccc(O)cc12 + hydrogen atom ([H]) | 476 |
| C-H | N#Cc1cc[c]c2ccc(O)cc12 + hydrogen atom ([H]) | 474 |
| C-H | N#Cc1cccc2[c]cc(O)cc12 + hydrogen atom ([H]) | 475 |
| C-H | N#Cc1cccc2c[c]c(O)cc12 + hydrogen atom ([H]) | 479 |
| O-H | N#Cc1cccc2ccc([O])cc12 + hydrogen atom ([H]) | 368 |
| C-H | N#Cc1cccc2ccc(O)[c]c12 + hydrogen atom ([H]) | 482 |

N#Cc1cccc2ccc([N+](=O)[O-])cc12:

| bond | radicals formed | bond dissociation enthalpy (kJ/mol) |
| --- | --- | --- |
| C-C | [C]#N + O=[N+]([O-])c1ccc2ccc[c]c2c1 | 557 |
| C-H | N#Cc1[c]ccc2ccc([N+](=O)[O-])cc12 + hydrogen atom ([H]) | 481 |
| C-H | N#Cc1c[c]cc2ccc([N+](=O)[O-])cc12 + hydrogen atom ([H]) | 476 |
| C-H | N#Cc1cc[c]c2ccc([N+](=O)[O-])cc12 + hydrogen atom ([H]) | 476 |
| C-H | N#Cc1cccc2[c]cc([N+](=O)[O-])cc12 + hydrogen atom ([H]) | 478 |
| C-H | N#Cc1cccc2c[c]c([N+](=O)[O-])cc12 + hydrogen atom ([H]) | 485 |
| C-H | N#Cc1cccc2ccc([N+](=O)[O-])[c]c12 + hydrogen atom ([H]) | 490 |
| C-N | N#Cc1cccc2cc[c]cc12 + O=[N+][O-] | 302 |

NC(=O)c1ccc2cccc(Br)c2c1:

| bond | radicals formed | bond dissociation enthalpy (kJ/mol) |
| --- | --- | --- |
| C-N | amino radical ([NH2]) + O=[C]c1ccc2cccc(Br)c2c1 | 412 |
| C-C | N[C]=O + Brc1cccc2cc[c]cc12 | 423 |
| C-Br | NC(=O)c1ccc2ccc[c]c2c1 + bromine atom ([Br]) | 345 |
| N-H | [NH]C(=O)c1ccc2cccc(Br)c2c1 + hydrogen atom ([H]) | 463 |
| C-H | NC(=O)c1[c]cc2cccc(Br)c2c1 + hydrogen atom ([H]) | 469 |
| C-H | NC(=O)c1c[c]c2cccc(Br)c2c1 + hydrogen atom ([H]) | 474 |
| C-H | NC(=O)c1ccc2[c]ccc(Br)c2c1 + hydrogen atom ([H]) | 476 |
| C-H | NC(=O)c1ccc2c[c]cc(Br)c2c1 + hydrogen atom ([H]) | 473 |
| C-H | NC(=O)c1ccc2cc[c]c(Br)c2c1 + hydrogen atom ([H]) | 477 |
| C-H | NC(=O)c1[c]c2c(Br)cccc2cc1 + hydrogen atom ([H]) | 465 |